**Bond dissociation enthalpies, computed (isolated molecules, 298.15 K, machine-learned potential, ±0.02 eV)**

**COC(=O)N1CCC(CO)C1**

bond,radicals formed,bond dissociation enthalpy (eV)
O-H,COC(=O)N1CCC(C[O])C1 + [H],4.553
C-H,COC(=O)N1C[CH]C(CO)C1 + [H],4.292
C-O,C[O] + O=[C]N1CCC(CO)C1,4.290
C-H,[CH2]OC(=O)N1CCC(CO)C1 + [H],4.288
C-H,COC(=O)N1CC[C](CO)C1 + [H],4.246
C-N,CO[C]=O + OCC1CC[N]C1,4.180
C-H,COC(=O)N1CCC([CH]O)C1 + [H],4.116
C-O,[CH2]C1CCN(C(=O)OC)C1 + [OH],4.076
C-H,COC(=O)N1[CH]CC(CO)C1 + [H],3.992
C-H,COC(=O)N1[CH]C(CO)CC1 + [H],3.992
C-O,[CH3] + [O]C(=O)N1CCC(CO)C1,3.733
C-C,COC(=O)N1C[CH]CC1 + [CH2]O,3.710

**COC(=O)C1CC(N(C)C)OC1=O**

bond,radicals formed,bond dissociation enthalpy (eV)
C-O,C[O] + CN(C)C1CC([C]=O)C(=O)O1,4.428
C-H,[CH2]OC(=O)C1CC(N(C)C)OC1=O + [H],4.338
C-H,COC(=O)C1[CH]C(N(C)C)OC1=O + [H],4.303
C-H,COC(=O)C1C[C](N(C)C)OC1=O + [H],4.115
C-H,[CH2]N(C)C1CC(C(=O)OC)C(=O)O1 + [H],4.109
C-H,COC(=O)[C]1CC(N(C)C)OC1=O + [H],3.994
C-O,[CH3] + CN(C)C1CC(C([O])=O)C(=O)O1,3.892
C-C,CO[C]=O + CN(C)C1C[CH]C(=O)O1,3.728
C-N,COC(=O)C1C[CH]OC1=O + C[N]C,3.646
C-N,C[N]C1CC(C(=O)OC)C(=O)O1 + [CH3],3.538

**C=CCOC=Cc1ccc([N+](=O)[O-])cc1**

bond,radicals formed,bond dissociation enthalpy (eV)
C-C,[CH]=COCC=C + O=[N+]([O-])c1cc[c]cc1,5.157
C-H,C=CCOC=Cc1c[c]c([N+](=O)[O-])cc1 + [H],5.025
C-H,C=CCOC=Cc1[c]cc([N+](=O)[O-])cc1 + [H],4.890
C-H,[CH]=CCOC=Cc1ccc([N+](=O)[O-])cc1 + [H],4.859
C-H,C=[C]COC=Cc1ccc([N+](=O)[O-])cc1 + [H],4.759
C-H,C=CCO[C]=Cc1ccc([N+](=O)[O-])cc1 + [H],4.733
C-H,C=CCOC=[C]c1ccc([N+](=O)[O-])cc1 + [H],4.541
C-O,C=CC[O] + [CH]=Cc1ccc([N+](=O)[O-])cc1,4.402
C-C,[CH]=C + [CH2]OC=Cc1ccc([N+](=O)[O-])cc1,4.281
C-H,C=C[CH]OC=Cc1ccc([N+](=O)[O-])cc1 + [H],3.568
C-N,C=CCOC=Cc1cc[c]cc1 + O=[N+][O-],3.252
C-O,[CH2]C=C + [O]C=Cc1ccc([N+](=O)[O-])cc1,1.904

**CS(=O)(=O)C(CS)CCCN**

bond,radicals formed,bond dissociation enthalpy (eV)
C-H,[CH2]S(=O)(=O)C(CS)CCCN + [H],4.532
N-H,CS(=O)(=O)C(CS)CCC[NH] + [H],4.355
C-H,CS(=O)(=O)C(CS)C[CH]CN + [H],4.240
C-H,CS(=O)(=O)C([CH]CCN)CS + [H],4.136
C-H,CS(=O)(=O)[C](CS)CCCN + [H],4.084
C-H,CS(=O)(=O)C(CS)CC[CH]N + [H],4.019
C-H,CS(=O)(=O)C([CH]S)CCCN + [H],3.980
C-C,[CH2]C(CS)S(C)(=O)=O + [CH2]CN,3.886
C-C,CS(=O)(=O)[CH]CS + [CH2]CCN,3.851
C-N,[CH2]CCC(CS)S(C)(=O)=O + [NH2],3.831
S-H,CS(=O)(=O)C(C[S])CCCN + [H],3.768
C-C,[CH2]CC(CS)S(C)(=O)=O + [CH2]N,3.612
C-C,CS(=O)(=O)[CH]CCCN + [CH2]S,3.530
C-S,[CH2]C(CCCN)S(C)(=O)=O + [SH],3.204
C-S,[CH3] + NCCCC(CS)[S](=O)=O,3.096
C-S,C[S](=O)=O + NCCC[CH]CS,3.061

**CC(=O)Oc1ccc2c(S(C)(=O)=O)c[nH]c2c1**

bond,radicals formed,bond dissociation enthalpy (eV)
C-H,CC(=O)Oc1ccc2c(S(C)(=O)=O)[c][nH]c2c1 + [H],5.270
C-H,CC(=O)Oc1[c]cc2c(S(C)(=O)=O)c[nH]c2c1 + [H],4.993
C-H,CC(=O)Oc1c[c]c2c(S(C)(=O)=O)c[nH]c2c1 + [H],4.980
C-H,CC(=O)Oc1[c]c2[nH]cc(S(C)(=O)=O)c2cc1 + [H],4.939
C-H,[CH2]S(=O)(=O)c1c[nH]c2cc(OC(C)=O)ccc12 + [H],4.509
C-O,CC([O])=O + CS(=O)(=O)c1c[nH]c2c[c]ccc12,4.341
C-H,[CH2]C(=O)Oc1ccc2c(S(C)(=O)=O)c[nH]c2c1 + [H],4.269
N-H,CC(=O)Oc1ccc2c(c1)[N]C=C2S(C)(=O)=O + [H],4.148
C-C,[CH3] + CS(=O)(=O)c1c[nH]c2cc(O[C]=O)ccc12,4.055
C-S,CC(=O)Oc1ccc2[c]c[nH]c2c1 + C[S](=O)=O,3.998
C-O,C[C]=O + CS(=O)(=O)c1c[nH]c2cc([O])ccc12,3.201
C-S,CC(=O)Oc1ccc2c([S](=O)=O)c[nH]c2c1 + [CH3],3.139

**C=Cc1nc(NC(C)=O)cs1**

bond,radicals formed,bond dissociation enthalpy (eV)
C-H,C=Cc1nc(NC(C)=O)[c]s1 + [H],5.185
C-C,[CH]=C + CC(=O)Nc1cs[c]n1,5.117
C-N,C=Cc1n[c]cs1 + CC([NH])=O,5.008
C-H,[CH]=Cc1nc(NC(C)=O)cs1 + [H],4.843
C-H,C=[C]c1nc(NC(C)=O)cs1 + [H],4.496
N-H,C=Cc1nc([N]C(C)=O)cs1 + [H],4.244
C-H,[CH2]C(=O)Nc1csc(C=C)n1 + [H],4.240
C-C,C=Cc1nc(N[C]=O)cs1 + [CH3],3.877
C-N,C=Cc1nc([NH])cs1 + C[C]=O,3.603

**CC(=O)OC1CCC(N)C1**

bond,radicals formed,bond dissociation enthalpy (eV)
N-H,CC(=O)OC1CCC([NH])C1 + [H],4.352
C-O,C[C]=O + NC1CCC([O])C1,4.323
C-H,CC(=O)OC1[CH]C(N)CC1 + [H],4.283
C-H,[CH2]C(=O)OC1CCC(N)C1 + [H],4.267
C-H,CC(=O)O[C]1CCC(N)C1 + [H],4.264
C-H,CC(=O)OC1[CH]CC(N)C1 + [H],4.234
C-H,CC(=O)OC1C[CH]C(N)C1 + [H],4.219
C-C,[CH3] + NC1CCC(O[C]=O)C1,4.053
C-H,CC(=O)OC1CC[C](N)C1 + [H],3.995
C-O,CC([O])=O + NC1C[CH]CC1,3.832
C-N,CC(=O)OC1C[CH]CC1 + [NH2],3.649

**c1ccc(CC2CCN=N2)cc1**

bond,radicals formed,bond dissociation enthalpy (eV)
C-H,[c]1ccccc1CC1CCN=N1 + [H],4.912
C-H,[c]1ccc(CC2CCN=N2)cc1 + [H],4.894
C-H,[c]1cccc(CC2CCN=N2)c1 + [H],4.879
C-C,[c]1ccccc1 + [CH2]C1CCN=N1,4.519
C-H,[CH]1CN=NC1Cc1ccccc1 + [H],4.282
C-H,[CH](c1ccccc1)C1CCN=N1 + [H],3.904
C-H,[CH]1CC(Cc2ccccc2)N=N1 + [H],3.741
C-H,c1ccc(C[C]2CCN=N2)cc1 + [H],3.621
C-C,[CH2]c1ccccc1 + [CH]1CCN=N1,2.838